# Electron affinities of radicals (calculated, isolated molecules, 298.15 K, from a machine-learned potential, ±2 kJ/mol)

radical: anion | electron affinity (kJ/mol)
CC(C)(C)COC[O]: CC(C)(C)COC[O-] | 224
[NH]C(=O)c1cc(C(=O)O)on1: [NH-]C(=O)c1cc(C(=O)O)on1 | 345
C=Cc1ccnc([O])c1: C=Cc1ccnc([O-])c1 | 271
[CH2]C(=O)Nc1ccc(F)s1: [CH2-]C(=O)Nc1ccc(F)s1 | 208
CC(=O)[N]c1ccc(F)s1: CC(=O)[N-]c1ccc(F)s1 | 249
[CH2]C(=O)CC1CCCO1: [CH2-]C(=O)CC1CCCO1 | 190
CC(=O)[CH]C1CCCO1: CC(=O)[CH-]C1CCCO1 | 185